## Computed reaction enthalpies from bond strengths (isolated molecules, 298.15 K, bond dissociation enthalpies in kJ/mol, from a machine-learned potential, ±2 kJ/mol)

NC(=O)N=CC=Cc1ccco1 + [H][H] (hydrogen) -> C=CC=NC(N)=O + c1ccoc1 (furan): ΔH 6.0 kJ/mol
  broken: C-C in NC(=O)N=CC=Cc1ccco1 541.6, H-H in [H][H] (hydrogen) 435.4
  formed: C-H in C=CC=NC(N)=O 469.3, C-H in c1ccoc1 (furan) 501.7

CCC1CCC(CN)CC1SC + Cl (hydrogen chloride) -> CCC1CCC(Cl)(CN)CC1SC + [H][H] (hydrogen): ΔH 39.8 kJ/mol
  broken: C-H in CCC1CCC(CN)CC1SC 408.4, Cl-H in Cl (hydrogen chloride) 431.1
  formed: C-Cl in CCC1CCC(Cl)(CN)CC1SC 364.3, H-H in [H][H] (hydrogen) 435.4